# Electron affinities of radicals (calculated, isolated molecules, 298.15 K, ±1.9 kJ/mol)

radical: anion; electron affinity (kJ/mol)
- [NH]CC1=NNCC1: [NH-]CC1=NNCC1; 102
- NCC1=N[N]CC1: NCC1=N[N-]CC1; 113
- FC1=N[N]CC1: FC1=N[N-]CC1; 116
- FCC1=N[N]CC1: FCC1=N[N-]CC1; 151
- N#CCC1=N[N]CC1: N#CCC1=N[N-]CC1; 159
- N#C[CH]C1=NNCC1: N#C[CH-]C1=NNCC1; 173
- CS(=O)(=O)C1=N[N]CC1: CS(=O)(=O)C1=N[N-]CC1; 232
- [CH2]S(=O)(=O)C1=NNCC1: [CH2-]S(=O)(=O)C1=NNCC1; 234